Computed conformers (isolated molecules, atoms numbered as in the SMILES, hydrogens last, machine-learned potential, ±0.1 kcal/mol):

O=C(Nc1nncs1)C1CCCC1:

{"conformer": "1", "shape": "O1-C2-N3-C4 2°; C2-N3-C4-N5 179°; O1-C2-C9-C10 -81°", "delta_e_kcal_per_mol": 0.00}
{"conformer": "2", "shape": "O1-C2-N3-C4 -1°; C2-N3-C4-N5 180°; O1-C2-C9-C10 68°", "delta_e_kcal_per_mol": 0.04}
{"conformer": "3", "shape": "O1-C2-N3-C4 2°; C2-N3-C4-N5 179°; O1-C2-C9-C10 31°", "delta_e_kcal_per_mol": 0.05}
{"conformer": "4", "shape": "O1-C2-N3-C4 0°; C2-N3-C4-N5 -180°; O1-C2-C9-C10 133°", "delta_e_kcal_per_mol": 1.31}
{"conformer": "5", "shape": "O1-C2-N3-C4 -1°; C2-N3-C4-N5 -179°; O1-C2-C9-C10 124°", "delta_e_kcal_per_mol": 1.47}

O=C(Nc1nncs1)[C@@H]1CCC[C@@H]2COCC[C@@H]21:

{"conformer": "1", "shape": "O1-C2-N3-C4 1°; C2-N3-C4-N5 179°; O1-C2-C9-C10 17°", "delta_e_kcal_per_mol": 0.00}
{"conformer": "2", "shape": "O1-C2-N3-C4 1°; C2-N3-C4-N5 180°; O1-C2-C9-C10 20°", "delta_e_kcal_per_mol": 0.14}
{"conformer": "3", "shape": "O1-C2-N3-C4 4°; C2-N3-C4-N5 177°; O1-C2-C9-C10 25°", "delta_e_kcal_per_mol": 0.59}
{"conformer": "4", "shape": "O1-C2-N3-C4 177°; C2-N3-C4-N5 160°; O1-C2-C9-C10 111°; C2 on C9 equatorial; C14 on C13 equatorial; C17 on C18 axial; C12 on C13 axial; C9 on C18 equatorial", "delta_e_kcal_per_mol": 2.29}
{"conformer": "5", "shape": "O1-C2-N3-C4 2°; C2-N3-C4-N5 179°; O1-C2-C9-C10 29°", "delta_e_kcal_per_mol": 3.77}

O=C(Nc1nncs1)[C@@H]1CCC[C@@H]2COCC[C@H]21:

{"conformer": "1", "shape": "O1-C2-N3-C4 0°; C2-N3-C4-N5 -180°; O1-C2-C9-C10 67°; C2 on C9 equatorial; C14 on C13 equatorial; C17 on C18 equatorial; C12 on C13 equatorial; C9 on C18 equatorial", "delta_e_kcal_per_mol": 0.00}
{"conformer": "2", "shape": "O1-C2-N3-C4 1°; C2-N3-C4-N5 179°; O1-C2-C9-C10 -109°; C2 on C9 equatorial; C14 on C13 equatorial; C17 on C18 equatorial; C12 on C13 equatorial; C9 on C18 equatorial", "delta_e_kcal_per_mol": 1.23}
{"conformer": "3", "shape": "O1-C2-N3-C4 -1°; C2-N3-C4-N5 -180°; O1-C2-C9-C10 79°", "delta_e_kcal_per_mol": 5.72}
{"conformer": "4", "shape": "O1-C2-N3-C4 -175°; C2-N3-C4-N5 172°; O1-C2-C9-C10 93°; C2 on C9 equatorial; C14 on C13 equatorial; C17 on C18 equatorial; C12 on C13 equatorial; C9 on C18 equatorial", "delta_e_kcal_per_mol": 6.39}

O=C(Nc1nncs1)[C@@H]1CCC[C@H]2COCC[C@@H]21:

{"conformer": "1", "shape": "O1-C2-N3-C4 0°; C2-N3-C4-N5 179°; O1-C2-C9-C10 -135°; C2 on C9 axial; C14 on C13 equatorial; C17 on C18 equatorial; C12 on C13 equatorial; C9 on C18 equatorial", "delta_e_kcal_per_mol": 0.00}
{"conformer": "2", "shape": "O1-C2-N3-C4 -3°; C2-N3-C4-N5 -177°; O1-C2-C9-C10 89°", "delta_e_kcal_per_mol": 3.10}
{"conformer": "3", "shape": "O1-C2-N3-C4 3°; C2-N3-C4-N5 177°; O1-C2-C9-C10 40°", "delta_e_kcal_per_mol": 3.93}
{"conformer": "4", "shape": "O1-C2-N3-C4 2°; C2-N3-C4-N5 179°; O1-C2-C9-C10 34°", "delta_e_kcal_per_mol": 4.25}
{"conformer": "5", "shape": "O1-C2-N3-C4 -2°; C2-N3-C4-N5 -180°; O1-C2-C9-C10 -159°", "delta_e_kcal_per_mol": 4.69}

O=C(Nc1nncs1)[C@@H]1CCC[C@H]2COCC[C@H]21:

{"conformer": "1", "shape": "O1-C2-N3-C4 -1°; C2-N3-C4-N5 179°; O1-C2-C9-C10 114°; C2 on C9 axial; C14 on C13 equatorial; C17 on C18 axial; C12 on C13 axial; C9 on C18 equatorial", "delta_e_kcal_per_mol": 0.00}
{"conformer": "2", "shape": "O1-C2-N3-C4 1°; C2-N3-C4-N5 179°; O1-C2-C9-C10 15°; C2 on C9 axial; C14 on C13 equatorial; C17 on C18 axial; C12 on C13 axial; C9 on C18 equatorial", "delta_e_kcal_per_mol": 0.50}
{"conformer": "3", "shape": "O1-C2-N3-C4 0°; C2-N3-C4-N5 -180°; O1-C2-C9-C10 1°; C2 on C9 axial; C14 on C13 equatorial; C17 on C18 axial; C12 on C13 axial; C9 on C18 equatorial", "delta_e_kcal_per_mol": 0.54}
{"conformer": "4", "shape": "O1-C2-N3-C4 -1°; C2-N3-C4-N5 180°; O1-C2-C9-C10 64°", "delta_e_kcal_per_mol": 3.88}
{"conformer": "5", "shape": "O1-C2-N3-C4 -171°; C2-N3-C4-N5 -8°; O1-C2-C9-C10 17°; C2 on C9 axial; C14 on C13 equatorial; C17 on C18 axial; C12 on C13 axial; C9 on C18 equatorial", "delta_e_kcal_per_mol": 5.05}

O=C(Nc1nncs1)c1nnoc1B(O)O:

{"conformer": "1", "shape": "O1-C2-N3-C4 0°; C2-N3-C4-N5 179°; O1-C2-C9-N10 180°; O12-C13-B14-O15 -180°; C13-B14-O15-H19 0°; hydrogen bond O15-H···O1 1.76 Å", "delta_e_kcal_per_mol": 0.00}
{"conformer": "2", "shape": "O1-C2-N3-C4 0°; C2-N3-C4-N5 180°; O1-C2-C9-N10 180°; O12-C13-B14-O15 -180°; C13-B14-O15-H19 0°; hydrogen bond O15-H···O1 1.80 Å", "delta_e_kcal_per_mol": 1.47}
{"conformer": "3", "shape": "O1-C2-N3-C4 0°; C2-N3-C4-N5 -180°; O1-C2-C9-N10 0°; O12-C13-B14-O15 -180°; C13-B14-O15-H19 180°; hydrogen bond N3-H···O15 1.85 Å", "delta_e_kcal_per_mol": 7.23}
{"conformer": "4", "shape": "O1-C2-N3-C4 0°; C2-N3-C4-N5 -180°; O1-C2-C9-N10 0°; O12-C13-B14-O15 179°; C13-B14-O15-H19 179°; hydrogen bond N3-H···O15 1.84 Å", "delta_e_kcal_per_mol": 11.77}
{"conformer": "5", "shape": "O1-C2-N3-C4 -3°; C2-N3-C4-N5 -174°; O1-C2-C9-N10 36°; O12-C13-B14-O15 -172°; C13-B14-O15-H19 2°", "delta_e_kcal_per_mol": 14.08}